Enthalpies of homolysis of O=Cc1cccc2ccc([N+](=O)[O-])cc12 (computed, gas phase, 298.15 K, ±0.03 eV)

bond: radicals formed | enthalpy of homolysis (eV)
C-N: O=Cc1cccc2cc[c]cc12 + O=[N+][O-] | 3.144
C-H: O=[C]c1cccc2ccc([N+](=O)[O-])cc12 + [H] | 3.927
C-C: [CH]=O + O=[N+]([O-])c1ccc2ccc[c]c2c1 | 4.236
C-H: O=Cc1cc[c]c2ccc([N+](=O)[O-])cc12 + [H] | 4.920
C-H: O=Cc1c[c]cc2ccc([N+](=O)[O-])cc12 + [H] | 4.922
C-H: O=Cc1[c]ccc2ccc([N+](=O)[O-])cc12 + [H] | 4.927
C-H: O=Cc1cccc2[c]cc([N+](=O)[O-])cc12 + [H] | 4.934
C-H: O=Cc1cccc2ccc([N+](=O)[O-])[c]c12 + [H] | 4.982
C-H: O=Cc1cccc2c[c]c([N+](=O)[O-])cc12 + [H] | 5.014